## Heats of reaction (calculated, isolated molecules, 298.15 K, ±3 kJ/mol)

reaction	type	ΔH (kJ/mol)	ΔG (kJ/mol)	log10 K
CC(=O)OC1CCC(C(=O)O)CC1 + CN ⇌ CNC(=O)C1CCC(OC(C)=O)CC1 + O	condensation of the acid with methylamine	-27	-24	4.2
CC(=O)OC1CCC(C(C)(C)C)CC1 + ClCl ⇌ CC(=O)OC1CCC(Cl)(C(C)(C)C)CC1 + Cl	chlorination of a saturated carbon	-133	-128	22.4
CC(=O)OC1CCC(C(F)(F)F)CC1 + ClCl ⇌ CC(=O)OC1CCC(C(F)(F)F)CC1Cl + Cl	chlorination of a saturated carbon	-126	-122	21.4
CC(=O)OC1CCC(F)CC1 + ClCl ⇌ O=C(CCl)OC1CCC(F)CC1 + Cl	chlorination of a saturated carbon	-97	-93	16.3